## Geometry, computed (isolated molecules, Å, at the energy minimum)

### Cc1cc2cc(/C=C\O)cc(NCN)c2nc1C(C)C, C16H21N3O

Rotational constants (GHz): 0.408, 0.236, 0.157

41
C16H21N3O
C 2.35 0.08 0.04
C 1.44 0.21 -2.27
N -0.24 -0.15 1.01
H -0.36 -2.27 3.10
C 1.28 1.22 -5.18
H -1.67 -0.10 3.20
H -0.99 0.28 4.78
H -4.81 -1.13 -0.12
H 1.38 -2.28 3.40
N -4.79 -0.19 -0.50
C 1.27 0.08 -0.87
C -0.83 0.37 3.71
H 3.27 0.86 2.99
H -0.84 1.43 3.44
C -1.16 -0.09 -1.19
C -0.97 0.06 -2.55
H -1.81 0.06 -3.22
C 0.48 -0.30 3.31
H -0.22 -0.20 -5.19
H 1.28 0.17 3.89
H 2.02 2.02 -3.63
H -4.81 0.46 0.26
N -2.38 -0.29 -0.61
H 1.30 1.31 -6.25
H 2.44 0.23 -2.68
C -0.02 -0.05 -0.32
C 0.44 -1.79 3.66
H 3.27 -0.90 3.01
H 0.26 -1.93 4.72
C 3.29 -0.02 2.35
H -3.62 1.02 -1.69
C 2.14 -0.03 1.39
C -3.62 -0.00 -1.32
H 4.23 -0.02 1.81
O 2.14 2.08 -4.58
C 0.79 -0.13 1.84
H 3.36 0.17 -0.34
C 0.33 0.21 -3.10
C 0.45 0.37 -4.56
H -3.68 -0.67 -2.18
H -2.38 -0.14 0.39

### Cc1cc2ccccc2cc1C(C)(C)C, C15H18

Rotational constants (GHz): 1.258, 0.392, 0.321

33
C15H18
H -0.28 -3.66 0.60
H -2.28 -4.84 -0.22
C -0.54 2.50 -0.97
H 1.90 2.72 -0.65
C 2.42 1.83 -0.33
C -1.72 0.36 -1.04
C -0.61 1.04 -0.60
C -1.91 -1.03 -0.83
H 3.00 -0.69 0.53
H 0.51 2.68 1.59
C 0.42 0.33 0.12
H 2.10 2.43 2.29
H 2.62 1.22 -1.22
C 2.65 0.00 1.29
C -1.05 -3.12 0.07
C -2.17 -3.78 -0.38
H -4.05 -3.60 -1.43
C -3.18 -3.07 -1.08
H 2.22 -0.57 2.11
H 3.51 0.54 1.68
C 0.23 -1.02 0.32
C 1.23 1.92 1.89
H -1.52 2.84 -1.29
H -3.82 -1.17 -1.82
H -0.21 3.14 -0.16
H 0.79 1.32 2.68
C 1.65 1.02 0.72
C -0.90 -1.73 -0.14
H 0.98 -1.60 0.85
H -2.48 0.90 -1.58
C -3.05 -1.72 -1.29
H 0.14 2.66 -1.81
H 3.38 2.14 0.09